Acidities (calculated, gas phase, 298.15 K, machine-learned potential, ±0.5 kcal/mol)

C=C(C)CC(=N)CO

ion formed: atom, deprotonation enthalpy (kcal/mol)
C=C(C)CC(=N)C[O-]: O, 365.5

CC(=O)C1(C(O)c2nnc(C#N)[nH]2)CCCO1

CC(=O)C1(C(O)c2nnc(C#N)[n-]2)CCCO1: N, 315.4
CC(=O)C1(C([O-])c2nnc(C#N)[nH]2)CCCO1: O, 338.4
[CH2-]C(=O)C1(C(O)c2nnc(C#N)[nH]2)CCCO1: C, 339.0

O=C(CO)Nc1cccc(Cl)c1

O=C(CO)[N-]c1cccc(Cl)c1: N, 334.5
O=C([CH-]O)Nc1cccc(Cl)c1: C, 361.5

C#Cc1ccc(-c2ccco2)[nH]1

C#Cc1ccc(-c2ccco2)[n-]1: N, 343.1
[C-]#Cc1ccc(-c2ccco2)[nH]1: C, 368.0

O=C(C=CCS)CF

O=C(C=CC[S-])CF: S, 340.0
O=C(C=CCS)[CH-]F: C, 355.1